Electron affinities of radicals (calculated, gas phase, 298.15 K, ±0.02 eV):

| radical | anion | electron affinity (eV) |
| --- | --- | --- |
| [NH]c1cccc(OCN)c1 | [NH-]c1cccc(OCN)c1 | 1.746 |
| NCOc1cccc([O])c1 | NCOc1cccc([O-])c1 | 2.349 |
| NCOc1cccc([S])c1 | NCOc1cccc([S-])c1 | 2.398 |